Calculated reaction energies (gas phase, 298.15 K, ±3 kJ/mol)

reaction	ΔH (kJ/mol)	ΔG (kJ/mol)	log10 K
C=C(C)c1cccc(B(O)O)c1 + chlorine (ClCl) → C=C(C)c1cccc(B(O)O)c1Cl + hydrogen chloride (Cl)	-121	-118	20.7
C=C(C)c1cccc(B(O)O)c1 + chlorine (ClCl) → C=C(C)c1ccc(Cl)c(B(O)O)c1 + hydrogen chloride (Cl)	-130	-126	22.2
C=C(C)c1cccc(B(O)O)c1 + hydrogen bromide (Br) → CC(CBr)c1cccc(B(O)O)c1	-59	-15	2.6
C=C(C)c1cccc(B(O)O)c1 + bromine (BrBr) → CC(Br)(CBr)c1cccc(B(O)O)c1	-110	-59	10.3
C=C(C)c1cccc(C)c1 + nitric acid (O[N+](=O)[O-]) → C=C(C)c1cc(C)cc([N+](=O)[O-])c1 + water (O)	-130	-124	21.7
C=C(C)c1cccc(C)c1 + hydrogen chloride (Cl) → Cc1cccc(C(C)CCl)c1	-50	-6	1.0
C=C(C)c1cccc(C)c1 + chlorine (ClCl) → C=C(C)c1cccc(C)c1Cl + hydrogen chloride (Cl)	-120	-116	20.3
C=C(C)c1cccc(C)c1 + hydrogen chloride (Cl) → Cc1cccc(C(C)(C)Cl)c1	-59	-12	2.1